Distorted molecules, calculated positions (Å), relaxed positions (Å), forces (eV/Å, ±0.009) and work on the way back, half of force times distance (eV). Atoms in the order of the SMILES, hydrogens last

COC(=O)CC(=O)OC(=O)Cc1ccc(C)cc1

32
positions, relaxed positions, forces, work
C 1.188 -4.738 0.066 1.188 -4.738 0.066 0.023 0.017 0.032 0.000
O 0.918 -3.637 0.944 0.918 -3.637 0.944 0.002 0.000 -0.021 0.000
C 0.991 -2.436 0.362 0.991 -2.436 0.362 -0.011 -0.019 0.044 0.000
O 1.316 -2.252 -0.781 1.316 -2.252 -0.781 0.010 0.001 -0.035 0.000
C 0.591 -1.347 1.322 0.591 -1.347 1.322 -0.011 0.016 0.018 0.000
C -0.903 -1.160 1.295 -0.903 -1.160 1.295 0.041 0.023 0.032 0.000
O -1.676 -1.773 0.617 -1.676 -1.773 0.617 -0.029 -0.021 -0.024 0.000
O -1.275 -0.193 2.175 -1.275 -0.193 2.175 0.022 -0.021 -0.022 0.000
C -2.470 0.505 1.948 -2.470 0.505 1.948 -0.081 0.007 0.028 0.000
O -3.153 0.771 2.885 -3.153 0.771 2.885 0.027 0.000 -0.002 0.000
C -2.695 0.965 0.525 -2.695 0.965 0.525 -0.090 0.123 0.198 0.000
C -1.428 1.449 -0.132 -1.428 1.449 -0.132 -0.030 -1.933 -1.572 0.000
C -0.797 2.605 0.336 -0.797 2.605 0.336 0.098 -0.334 -0.358 0.000
C 0.396 3.033 -0.222 0.396 3.033 -0.222 0.039 0.029 -0.012 0.000
C 1.001 2.322 -1.264 1.001 2.322 -1.264 -0.398 -0.184 0.138 0.000
C 2.294 2.798 -1.862 2.294 2.798 -1.862 0.001 -0.027 -0.041 0.000
C 0.367 1.175 -1.729 0.367 1.175 -1.729 -1.774 -1.683 -0.005 0.000
C -0.891 0.634 -1.217 -0.835 0.743 -1.173 4.875 9.447 3.860 0.736
H 1.110 -5.626 0.682 1.110 -5.626 0.682 -0.004 -0.002 -0.006 0.000
H 0.457 -4.758 -0.737 0.457 -4.758 -0.737 -0.008 0.000 -0.014 0.000
H 2.185 -4.646 -0.356 2.185 -4.646 -0.356 -0.011 -0.004 0.001 0.000
H 0.899 -1.577 2.340 0.899 -1.577 2.340 -0.006 -0.003 -0.009 0.000
H 1.046 -0.406 1.014 1.046 -0.406 1.014 -0.004 -0.002 -0.003 0.000
H -3.445 1.751 0.585 -3.445 1.751 0.585 -0.032 -0.012 0.023 0.000
H -3.119 0.131 -0.032 -3.119 0.131 -0.032 -0.008 0.011 0.013 0.000
H -1.243 3.166 1.147 -1.243 3.166 1.147 -0.045 -0.046 -0.002 0.000
H 0.871 3.931 0.154 0.871 3.931 0.154 -0.002 -0.001 0.004 0.000
H 2.671 2.088 -2.594 2.671 2.088 -2.594 -0.004 -0.005 -0.001 0.000
H 3.055 2.929 -1.093 3.055 2.929 -1.093 -0.004 0.002 0.010 0.000
H 2.162 3.759 -2.360 2.162 3.759 -2.360 -0.006 -0.011 0.009 0.000
H 0.821 0.597 -2.523 0.821 0.597 -2.523 0.213 0.105 -0.077 0.000
H -1.298 -0.163 -1.540 -1.298 -0.163 -1.540 -2.795 -5.470 -2.205 0.000

Sum of the work: 0.736 eV. Energy above the relaxed shape: 0.688 eV

CC(=O)[C@H]1N[C@@H]1CF

16
positions, relaxed positions, forces, work
C -2.148 -0.099 1.350 -2.125 -0.086 1.328 0.514 1.130 -1.218 0.027
C -1.196 0.716 0.467 -1.180 0.714 0.481 0.009 0.862 0.712 0.004
O -1.083 1.931 0.547 -1.096 1.923 0.544 -0.379 -0.474 0.108 0.004
C -0.328 0.007 -0.496 -0.312 -0.050 -0.464 -0.260 -2.626 0.616 0.083
N 0.368 0.731 -1.497 0.352 0.715 -1.520 -0.001 -0.180 -1.284 0.016
C 1.155 0.272 -0.381 1.144 0.257 -0.389 -1.152 -0.277 -0.591 0.011
C 2.124 -0.775 -0.694 2.139 -0.809 -0.710 -1.142 -2.790 -0.299 0.041
F 2.364 -1.566 0.448 2.378 -1.580 0.418 -0.086 0.409 -0.368 0.002
H -2.858 -0.569 0.691 -2.866 -0.565 0.686 -0.449 -0.198 -0.114 0.002
H -1.619 -0.862 1.856 -1.585 -0.878 1.845 0.663 -0.853 0.481 0.015
H -2.625 0.545 2.063 -2.625 0.561 2.042 -0.261 0.286 0.145 0.001
H -0.641 -1.040 -0.734 -0.617 -1.053 -0.727 0.371 0.994 0.081 -0.002
H 0.095 1.679 -1.362 0.112 1.692 -1.365 0.091 1.057 0.034 0.008
H 1.451 1.009 0.296 1.436 0.990 0.353 0.324 0.952 1.190 0.022
H 1.748 -1.481 -1.499 1.755 -1.454 -1.498 0.242 0.946 0.913 0.014
H 3.046 -0.404 -1.010 3.089 -0.377 -1.024 1.516 0.763 -0.402 0.046

Sum of the work: 0.294 eV. Energy above the relaxed shape: 0.291 eV

C#CC/N=C/C(=C)C

17
positions, relaxed positions, forces, work
C 2.616 -1.399 -2.665 2.590 -1.445 -2.585 -6.916 11.056 5.071 0.038
C 1.974 -0.401 -2.066 2.007 -0.491 -2.139 8.091 -13.595 -8.038 1.039
C 1.495 0.694 -1.595 1.282 0.663 -1.605 -6.860 0.383 -6.696 0.758
N 0.744 0.449 -0.674 0.744 0.367 -0.285 -6.576 -2.344 13.986 2.816
C -0.420 0.283 -0.224 -0.523 0.416 -0.169 -3.215 3.160 -4.716 0.246
C -1.302 0.099 1.000 -1.188 0.135 1.105 8.746 -2.312 2.683 0.598
C -2.565 0.234 1.106 -2.525 0.205 1.156 1.672 -2.896 9.191 0.305
C -0.414 -0.372 2.257 -0.331 -0.222 2.277 -5.386 9.378 0.031 0.480
H 3.099 -2.205 -2.836 3.110 -2.284 -2.974 2.906 -4.980 -1.221 0.297
H 2.089 1.388 -1.636 1.977 1.497 -1.505 5.781 8.075 0.215 0.130
H 0.321 1.064 -2.610 0.501 0.960 -2.314 1.780 -0.002 0.390 0.218
H -1.267 0.679 -1.114 -1.173 0.667 -1.016 1.664 -0.972 1.038 0.135
H -2.940 0.472 0.332 -3.102 0.465 0.279 -6.200 3.261 -9.811 0.751
H -3.115 -0.034 2.035 -3.065 0.004 2.070 0.523 0.509 -1.008 0.005
H 0.267 -0.955 2.032 0.280 -1.093 2.046 5.658 -6.695 -1.933 0.485
H -1.114 -0.491 3.030 -0.942 -0.431 3.152 -0.266 -1.025 1.232 0.022
H 0.256 0.536 2.560 0.360 0.589 2.505 -1.402 -1.003 -0.411 -0.088

Sum of the work: 8.236 eV. Energy above the relaxed shape: 9.072 eV

Cc1ccc(C2=NOCC2)cc1

23
positions, relaxed positions, forces, work
C -1.003 -0.828 3.820 -1.003 -0.828 3.820 -4.590 -0.662 -3.886 0.000
C -0.576 -0.465 2.427 -0.576 -0.465 2.427 -0.092 -0.007 -0.093 0.000
C 0.373 0.539 2.208 0.373 0.539 2.208 0.007 -0.020 0.052 0.000
C 0.755 0.902 0.928 0.755 0.902 0.928 0.006 0.014 -0.013 0.000
C 0.193 0.264 -0.183 0.193 0.264 -0.183 0.012 -0.003 0.012 0.000
C 0.577 0.637 -1.545 0.577 0.637 -1.545 -0.013 -0.018 -0.017 0.000
N 1.340 1.642 -1.777 1.340 1.642 -1.777 0.008 0.006 -0.004 0.000
O 1.515 1.794 -3.154 1.515 1.794 -3.154 0.001 0.016 0.013 0.000
C 1.030 0.603 -3.805 1.030 0.603 -3.805 -0.004 -0.018 0.005 0.000
C 0.088 -0.036 -2.800 0.088 -0.036 -2.800 -0.021 0.039 -0.007 0.000
C -0.748 -0.742 0.028 -0.748 -0.742 0.028 -0.005 -0.015 -0.024 0.000
C -1.128 -1.098 1.318 -1.128 -1.098 1.318 0.012 0.003 0.010 0.000
H -1.350 -1.858 3.869 -1.350 -1.858 3.869 -0.083 -0.002 -0.066 0.000
H -1.820 -0.186 4.153 -1.820 -0.186 4.153 -0.075 -0.025 -0.080 0.000
H -0.281 -0.723 4.441 -0.182 -0.709 4.525 4.827 0.707 4.110 0.417
H 0.823 1.037 3.058 0.823 1.037 3.058 -0.006 0.009 -0.008 0.000
H 1.492 1.678 0.772 1.492 1.678 0.772 -0.007 -0.005 0.000 0.000
H 1.885 -0.042 -4.016 1.885 -0.042 -4.016 0.002 -0.007 0.002 0.000
H 0.561 0.908 -4.735 0.561 0.908 -4.735 -0.002 0.009 -0.009 0.000
H -0.961 0.213 -2.974 -0.961 0.213 -2.974 0.022 -0.003 0.003 0.000
H 0.183 -1.118 -2.762 0.183 -1.118 -2.762 0.002 -0.022 0.003 0.000
H -1.191 -1.254 -0.815 -1.191 -1.254 -0.815 -0.003 0.003 -0.005 0.000
H -1.859 -1.882 1.461 -1.859 -1.882 1.461 0.000 0.003 -0.001 0.000

Sum of the work: 0.417 eV. Energy above the relaxed shape: 0.365 eV